Reaction enthalpies from bond strengths, computed (gas phase, 298.15 K, bond dissociation enthalpies in kJ/mol, ±1.9 kJ/mol)

COC(=O)C=CP(C)C + N (ammonia) → CN (methylamine) + CP(C)C=CC(=O)O
Broken: C-O in COC(=O)C=CP(C)C 362.8, N-H in N (ammonia) 448.6
Formed: C-N in CN (methylamine) 352.4, O-H in CP(C)C=CC(=O)O 450.9
ΔH = 811.4 - 803.3 = 8.1 kJ/mol

COC(=O)C=C[SiH3] + O (water) → COO (methyl hydroperoxide) + O=CC=C[SiH3]
Broken: O-C in COC(=O)C=C[SiH3] 422.6, O-H in O (water) 496.4
Formed: O-O in COO (methyl hydroperoxide) 184.3, C-H in O=CC=C[SiH3] 380.0
ΔH = 919.0 - 564.3 = 354.7 kJ/mol

C#CCC=CC=C=O + [H][H] (hydrogen) → C#CCC=C (allylacetylene) + C=C=O (ketene)
Broken: C-C in C#CCC=CC=C=O 452.1, H-H in [H][H] (hydrogen) 435.4
Formed: C-H in C#CCC=C (allylacetylene) 468.9, C-H in C=C=O (ketene) 443.3
ΔH = 887.5 - 912.2 = -24.7 kJ/mol

CC=CC=C=O + N (ammonia) → NC=CC=C=O + C (methane)
Broken: C-C in CC=CC=C=O 428.4, N-H in N (ammonia) 448.6
Formed: C-N in NC=CC=C=O 428.4, C-H in C (methane) 438.0
ΔH = 877.0 - 866.4 = 10.6 kJ/mol

CN(C)C=CC=C=O + Cl (hydrogen chloride) → O=C=CC=CCl + CNC (dimethylamine)
Broken: C-N in CN(C)C=CC=C=O 397.8, Cl-H in Cl (hydrogen chloride) 431.1
Formed: C-Cl in O=C=CC=CCl 406.3, N-H in CNC (dimethylamine) 392.6
ΔH = 828.9 - 798.9 = 30.0 kJ/mol